Conformers of N[C@H]1CCC[C@H]2S[C@@H]2[C@H]1OC(F)(F)F (calculated, gas phase, atoms numbered as in the SMILES, hydrogens last, machine-learned potential, ±0.004 eV):

conformer: shape | ΔE (eV)
1: H15-N1-C2-C3 176°; C8-C9-O10-C11 -140°; C9-O10-C11-F12 -178° | 0.000
2: H15-N1-C2-C3 -66°; C8-C9-O10-C11 -95°; C9-O10-C11-F12 -63° | 0.023
3: H15-N1-C2-C3 177°; C8-C9-O10-C11 -71°; C9-O10-C11-F12 -49° | 0.045
4: H15-N1-C2-C3 -66°; C8-C9-O10-C11 -137°; C9-O10-C11-F12 -178° | 0.050
5: H15-N1-C2-C3 -53°; C8-C9-O10-C11 -149°; C9-O10-C11-F12 62° | 0.186